Reaction thermochemistry (computed, isolated molecules, 298.15 K, ±3 kJ/mol)

reaction	ΔH (kJ/mol)
NCc1csc(Cl)n1 + C = CN + Cc1csc(Cl)n1	17.8
NCc1csc(N)n1 + ClCl = NCc1nc(N)sc1Cl + Cl	-103.6
NCc1csc(O)n1 + O[N+](=O)[O-] = NCc1nc(O)sc1[N+](=O)[O-] + O	-103.4
NCc1csc([N+](=O)[O-])n1 + ClCl = NCc1nc([N+](=O)[O-])sc1Cl + Cl	-99.1